**Bonds broken and formed, calculated (gas phase, 298.15 K, bond dissociation enthalpies in kcal/mol, machine-learned potential, ±0.5 kcal/mol)**

CS(=O)C1COC(=O)C1C(F)F + hydrogen chloride (Cl) -> CS(=O)C1COC(=O)C1C(F)(F)Cl + hydrogen ([H][H])
Broken: C-H in CS(=O)C1COC(=O)C1C(F)F 103.9, Cl-H in hydrogen chloride (Cl) 103.0
Formed: C-Cl in CS(=O)C1COC(=O)C1C(F)(F)Cl 85.4, H-H in hydrogen ([H][H]) 104.1
ΔH = 206.9 - 189.5 = 17.4 kcal/mol

CSC1CCOC1=O + hydrogen chloride (Cl) -> O=C1OCCC1Cl + methanethiol (CS)
Broken: C-S in CSC1CCOC1=O 68.1, Cl-H in hydrogen chloride (Cl) 103.0
Formed: C-Cl in O=C1OCCC1Cl 76.1, S-H in methanethiol (CS) 86.1
ΔH = 171.1 - 162.2 = 8.9 kcal/mol